## Isomers of C10H17F3, calculated (isolated molecules, 298.15 K, machine-learned potential, ±2 kJ/mol)

| isomer | relative enthalpy (kJ/mol) |
| --- | --- |
| CC(C)[C@@H]1CC[C@@H](C(F)(F)F)CC1 | 0 |
| CC(C)[C@H]1CCC[C@@H](C(F)(F)F)C1 | 0 |
| CC(C)[C@H]1CCCC[C@@H]1C(F)(F)F | 11 |
| CC(C)(C)[C@H]1CC[C@H](C(F)(F)F)C1 | 13 |
| CC(C)(C)[C@H]1CCC[C@@H]1C(F)(F)F | 14 |
| CC(C)[C@H]1[C@H](C(F)F)CCC[C@H]1F | 54 |